## Computed deprotonation enthalpies (gas phase, 298.15 K, ±2 kJ/mol)

### C1CNC2COCNCC2C1

ion formed: atom; deprotonation enthalpy (kJ/mol)
C1CNC2COC[N-]CC2C1: N; 1582.3
C1C[N-]C2COCNCC2C1: N; 1590.9

### C1CNC2NCCCC2OC1

C1CNC2[N-]CCCC2OC1: N; 1598.2
C1C[N-]C2NCCCC2OC1: N; 1599.9

### C1CNC2NCSC2C1

C1C[N-]C2NCSC2C1: N; 1586.0